Tautomeric equilibria (calculated, isolated molecules, 298.15 K, machine-learned potential, ±0.5 kcal/mol)

tautomer A,tautomer B,ΔH (A to B) (kcal/mol),ΔG (A to B) (kcal/mol)
CC(=O)ON1CCC(C)C=C1O,CC(=O)ON1CCC(C)CC1=O,-18.1,-18.3
C=C(O)ON1CCC(C)CC1=O,CC(=O)ON1CCC(C)CC1=O,-22.6,-23.2
C=C(O)ON1CCC(C)C=C1O,CC(=O)ON1CCC(C)CC1=O,-44.1,-44.5
CC(C)C=C(O)c1cccc(CO)c1,CC(C)CC(=O)c1cccc(CO)c1,-11.4,-11.1